Pair of linked rings of single atoms of Mg and O, Mg12O12, computed

Start (Å):
O 3.82 -0.07 0.00
Mg 3.19 1.80 0.04
O 1.86 3.18 0.02
Mg 0.11 3.59 -0.02
O -1.91 3.28 0.03
Mg -3.19 1.79 0.02
O -3.57 0.06 -0.11
Mg -3.21 -1.70 0.07
O -1.88 -3.36 0.08
Mg -0.06 -3.61 -0.02
O 1.79 -3.13 -0.01
Mg 3.14 -1.78 0.01
O 7.60 0.03 0.05
Mg 6.91 0.07 1.91
O 5.70 -0.09 3.14
Mg 3.78 0.01 3.59
O 2.03 -0.06 3.26
Mg 0.76 0.02 1.82
O 0.18 0.13 -0.02
Mg 0.61 0.05 -1.77
O 1.92 0.04 -3.40
Mg 3.77 -0.01 -3.63
O 5.52 -0.01 -3.08
Mg 6.96 -0.07 -1.82

Relaxed: Mg12O12
Energy released: 1164 kJ/mol, ±2%

Relaxed positions (Å):
O (4.28, -0.12, 0.23); Mg (3.19, 1.32, -0.42); O (1.88, 2.14, 0.64); Mg (0.39, 1.92, -0.64); O (-1.00, 2.80, -1.50); Mg (-2.56, 1.94, -1.23); O (-3.25, 0.37, -0.62); Mg (-1.82, -0.66, -0.13); O (-0.78, -2.16, -0.78); Mg (0.41, -3.28, 0.01); O (1.94, -2.30, 0.12); Mg (3.20, -1.40, 1.22); O (7.05, -0.38, -0.22); Mg (5.90, -0.87, 1.14); O (4.82, -1.64, 2.51); Mg (3.73, -0.73, 3.65); O (2.19, -0.40, 2.73); Mg (1.12, 0.82, 1.77); O (-0.19, 0.26, 0.48); Mg (0.82, -0.89, -0.78); O (1.62, 0.59, -1.76); Mg (2.87, 1.03, -3.01); O (4.38, 1.45, -2.10); Mg (5.65, 0.38, -1.15)

---

Spider of single atoms of H and O, H18O21

Start (Å):
O (1.00, 0.00, 0.10); H (0.60, 0.71, -0.11); O (-0.20, 1.02, 0.07); H (-0.87, 0.47, -0.05); H (-0.96, -0.51, 0.05); O (-0.23, -0.97, -0.03); O (0.59, -0.71, 0.06); O (1.85, 0.83, 0.46); H (2.54, 1.15, 0.75); O (3.16, 1.35, 0.05); O (3.79, 1.65, -0.59); O (0.71, 1.80, 0.44); H (1.09, 2.61, 0.77); H (1.36, 3.12, -0.05); H (1.61, 3.82, -0.61); H (-0.69, 1.68, 0.48); H (-1.17, 2.61, 0.75); H (-1.40, 3.19, 0.00); H (-1.64, 3.70, -0.70); O (-1.78, 0.75, 0.51); O (-2.58, 1.10, 0.80); H (-3.19, 1.40, -0.03); O (-3.78, 1.50, -0.77); H (-1.79, -0.86, 0.39); O (-2.62, -1.13, 0.78); H (-3.38, -1.44, 0.01); O (-3.82, -1.57, -0.74); O (-0.70, -1.88, 0.55); O (-0.99, -2.67, 0.86); H (-1.36, -3.24, 0.03); O (-1.46, -3.82, -0.86); H (0.83, -1.85, 0.37); O (1.04, -2.71, 0.78); O (1.33, -3.26, 0.21); O (1.64, -3.75, -0.73); O (1.91, -0.69, 0.53); H (2.61, -1.12, 0.88); O (3.16, -1.33, 0.06); H (3.95, -1.65, -0.76)

Relaxed: H2O2, 3 HO2, 3 H2O, 4 O2 (oxygen), 2 H2 (hydrogen) and 3 other small pieces
Energy released: 19493 kJ/mol, ±2%

---

Spiral of single atoms of H and Li, H17Li11

Start (Å):
Li -1.53 -0.10 0.06
H -1.21 -1.57 0.16
H 0.16 -2.37 0.04
H 1.76 -1.91 0.07
Li 2.78 -0.77 -0.07
Li 3.12 0.67 0.04
Li 2.66 2.02 0.03
H 1.61 3.27 -0.07
Li -0.01 3.82 0.10
H -1.54 3.65 0.03
H -2.90 3.01 -0.04
H -3.95 1.81 0.02
H -4.54 0.34 0.01
H -4.53 -1.26 0.06
H -4.13 -2.75 -0.08
Li -3.09 -4.18 0.04
H -1.70 -4.88 -0.03
Li -0.39 -5.35 -0.04
H 1.37 -5.36 -0.03
Li 2.93 -4.92 -0.06
H 4.16 -3.95 0.04
Li 5.17 -2.80 0.01
H 5.99 -1.38 -0.05
H 6.16 0.16 0.01
Li 6.02 1.90 0.09
Li 5.42 3.35 -0.15
H 4.62 4.63 -0.01
H 3.39 5.90 0.02

Relaxed: H7Li11 and 5 H2 (hydrogen)
Energy released: 2419 kJ/mol, ±2%

---

Star of single atoms of Cl, Na and O, Na7Cl9O5

Start (Å):
Na -0.05 8.26 -0.07
O -0.73 5.95 0.10
Cl -1.56 3.64 -0.06
Na -2.12 1.46 0.06
Cl -3.01 -0.71 -0.00
Na -3.73 -3.03 -0.01
Na -4.40 -5.42 -0.09
O -2.19 -4.74 0.02
Na -0.26 -3.33 -0.07
Cl 1.65 -1.94 -0.05
Cl 3.60 -0.57 -0.02
Cl 5.53 0.93 -0.03
Na 7.50 2.30 -0.08
O 3.62 2.61 -0.09
Cl 1.21 2.59 -0.06
Cl -3.61 2.67 0.04
O -5.88 2.54 0.01
Na -5.45 0.84 -0.06
Cl 2.09 -4.67 0.04
Cl 4.11 -6.11 -0.03
O 3.76 -3.07 0.02

Relaxed: Na7Cl9O4 and O
Energy released: 17.3 eV, ±2%

Heated to 2200 K, 1.5 ps at each temperature: Na6Cl5O3, NaClO, Cl2 and ClO